Conformers of CO/C(CCC(C)=O)=N\CC=O (computed, isolated molecules, atoms numbered as in the SMILES, hydrogens last, machine-learned potential, ±0.1 kcal/mol)

conformer	shape	ΔE (kcal/mol)
1	C1-O2-C3-C4 -2°; O2-C3-C4-C5 -177°; C3-C4-C5-C6 68°; C4-C5-C6-C7 -149°; C3-N9-C10-C11 -74°	0.00
2	C1-O2-C3-C4 7°; O2-C3-C4-C5 -176°; C3-C4-C5-C6 67°; C4-C5-C6-C7 -152°; C3-N9-C10-C11 177°	0.16
3	C1-O2-C3-C4 -6°; O2-C3-C4-C5 176°; C3-C4-C5-C6 -65°; C4-C5-C6-C7 144°; C3-N9-C10-C11 -174°	0.39
4	C1-O2-C3-C4 -6°; O2-C3-C4-C5 176°; C3-C4-C5-C6 -68°; C4-C5-C6-C7 149°; C3-N9-C10-C11 69°	0.68
5	C1-O2-C3-C4 2°; O2-C3-C4-C5 -179°; C3-C4-C5-C6 180°; C4-C5-C6-C7 -178°; C3-N9-C10-C11 178°	1.33